**Tautomers, calculated (gas phase, 298.15 K, ±3 kJ/mol)**

{"tautomer_a": "CC#CCC(=O)CC(O)c1ccccc1", "tautomer_b": "CC#CC=C(O)CC(O)c1ccccc1", "delta_h_a_to_b_kj_per_mol": 16.9, "delta_g_a_to_b_kj_per_mol": 17.8, "b_at_equilibrium": "<1"}
{"tautomer_a": "CC#CCC(=O)CC(O)c1ccccc1", "tautomer_b": "CC#CCC(O)=CC(O)c1ccccc1", "delta_h_a_to_b_kj_per_mol": 40.1, "delta_g_a_to_b_kj_per_mol": 41.3, "b_at_equilibrium": "<1"}